Electron affinities of radicals (computed, isolated molecules, 298.15 K, machine-learned potential, ±0.02 eV)

radical	anion	electron affinity (eV)
NCC[N]S(=O)(=O)CCc1ccccc1	NCC[N-]S(=O)(=O)CCc1ccccc1	3.117
NCCNS(=O)(=O)[CH]Cc1ccccc1	NCCNS(=O)(=O)[CH-]Cc1ccccc1	2.078
[NH]CCNS(=O)(=O)CN	[NH-]CCNS(=O)(=O)CN	1.937
NCC[N]S(=O)(=O)CN	NCC[N-]S(=O)(=O)CN	3.166
N[CH]S(=O)(=O)NCCN	N[CH-]S(=O)(=O)NCCN	1.583
[NH]CS(=O)(=O)NCCN	[NH-]CS(=O)(=O)NCCN	2.362
NCC[N]S(=O)(=O)CO	NCC[N-]S(=O)(=O)CO	3.410
NCCNS(=O)(=O)[CH]O	NCCNS(=O)(=O)[CH-]O	1.466
NCCNS(=O)(=O)C[O]	NCCNS(=O)(=O)C[O-]	3.264
NCC[N]S(=O)(=O)CS	NCC[N-]S(=O)(=O)CS	3.336
NCCNS(=O)(=O)[CH]S	NCCNS(=O)(=O)[CH-]S	2.274
NCCNS(=O)(=O)C[S]	NCCNS(=O)(=O)C[S-]	3.047